Isomers (computed, isolated molecules, 298.15 K):

C10H15BClN3O6S (±0.3 kcal/mol):

{"isomer": "N#C[C@]1(NS(=O)(=O)C2(/C=N\\O)CC2)CCC[C@]1(Cl)OB(O)O", "delta_h_relative_to_the_lowest_isomer_listed_kcal_per_mol": 3.2}
{"isomer": "N#C[C@]1(NS(=O)(=O)C2(/C=N/O)CC2)CCC[C@]1(Cl)OB(O)O", "delta_h_relative_to_the_lowest_isomer_listed_kcal_per_mol": 1.7}
{"isomer": "N#C[C@]1(NS(=O)(=O)C2(/C=N\\O)CC2)CCC[C@@]1(Cl)OB(O)O", "delta_h_relative_to_the_lowest_isomer_listed_kcal_per_mol": 1.3}
{"isomer": "N#C[C@]1(NS(=O)(=O)C2(/C=N/O)CC2)CCC[C@@]1(Cl)OB(O)O", "delta_h_relative_to_the_lowest_isomer_listed_kcal_per_mol": 0.0}

C7H9FO4 (±0.2 kcal/mol):

{"isomer": "O=C(O)C[C@H]1C(=O)OC[C@H]1CF", "delta_h_relative_to_the_lowest_isomer_listed_kcal_per_mol": 1.1}
{"isomer": "O=C(O)C[C@H]1C(=O)OC[C@@H]1CF", "delta_h_relative_to_the_lowest_isomer_listed_kcal_per_mol": 0.0}

C4H5BrO2 (±0.17 kcal/mol):

{"isomer": "O=C[C@H](O)/C=C/Br", "delta_h_relative_to_the_lowest_isomer_listed_kcal_per_mol": 0.6}
{"isomer": "O=C[C@H](O)/C=C\\Br", "delta_h_relative_to_the_lowest_isomer_listed_kcal_per_mol": 0.0}

C6H8BrNO2 (±0.2 kcal/mol):

{"isomer": "O=[N+]([O-])[C@H]1CCC=C[C@H]1Br", "delta_h_relative_to_the_lowest_isomer_listed_kcal_per_mol": 0.4}
{"isomer": "O=[N+]([O-])[C@H]1CCC=C[C@@H]1Br", "delta_h_relative_to_the_lowest_isomer_listed_kcal_per_mol": 0.0}

C6H9NO3S (±0.5 kcal/mol):

{"isomer": "NC(=O)CC(=O)SC[C@H]1CO1", "delta_h_relative_to_the_lowest_isomer_listed_kcal_per_mol": 28.0}
{"isomer": "NC(=O)CSC(=O)C[C@H]1CO1", "delta_h_relative_to_the_lowest_isomer_listed_kcal_per_mol": 27.6}
{"isomer": "CC(=O)NCOC(=S)CC=O", "delta_h_relative_to_the_lowest_isomer_listed_kcal_per_mol": 21.3}
{"isomer": "CC(=O)NCC(=O)SCC=O", "delta_h_relative_to_the_lowest_isomer_listed_kcal_per_mol": 11.4}
{"isomer": "CC(=O)NCSC(=O)CC=O", "delta_h_relative_to_the_lowest_isomer_listed_kcal_per_mol": 10.3}
{"isomer": "CC(=O)CC(=O)SCC(N)=O", "delta_h_relative_to_the_lowest_isomer_listed_kcal_per_mol": 0.0}

C4H7FO (±0.3 kcal/mol):

{"isomer": "OC/C=C/CF", "delta_h_relative_to_the_lowest_isomer_listed_kcal_per_mol": 20.0}
{"isomer": "CC/C(O)=C/F", "delta_h_relative_to_the_lowest_isomer_listed_kcal_per_mol": 12.1}
{"isomer": "CC(=O)CCF", "delta_h_relative_to_the_lowest_isomer_listed_kcal_per_mol": 0.0}

C10H15NO2 (±0.2 kcal/mol):

{"isomer": "CC(=O)N[C@@H]1C=C[C@@H](CCO)C=C1", "delta_h_relative_to_the_lowest_isomer_listed_kcal_per_mol": 1.4}
{"isomer": "CC(=O)N[C@@H]1C=C[C@H](CCO)C=C1", "delta_h_relative_to_the_lowest_isomer_listed_kcal_per_mol": 0.0}

C11H21ClN2OS (±0.3 kcal/mol):

{"isomer": "CCO[C@]12C[C@H](Cl)NC[C@@H]1SC[C@]2(C)NC", "delta_h_relative_to_the_lowest_isomer_listed_kcal_per_mol": 4.0}
{"isomer": "CCO[C@]12C[C@@H](Cl)NC[C@H]1SC[C@@]2(C)NC", "delta_h_relative_to_the_lowest_isomer_listed_kcal_per_mol": 0.5}
{"isomer": "CCO[C@]12C[C@@H](Cl)NC[C@H]1SC[C@]2(C)NC", "delta_h_relative_to_the_lowest_isomer_listed_kcal_per_mol": 0.1}
{"isomer": "CCO[C@]12C[C@H](Cl)NC[C@H]1SC[C@]2(C)NC", "delta_h_relative_to_the_lowest_isomer_listed_kcal_per_mol": 0.0}